# Enthalpies of isomers, computed (gas phase, 298.15 K)

## C15H23FN4O2 (±0.014 eV)

{"isomer": "F[C@@]12[C@@H]3CCCC[C@H]3CN[C@H]1OCO[C@@H]2CCn1cncn1", "delta_h_relative_to_the_lowest_isomer_listed_ev": 0.542}
{"isomer": "F[C@@]12[C@@H]3CCCC[C@@H]3CN[C@H]1OCO[C@@H]2CCn1cncn1", "delta_h_relative_to_the_lowest_isomer_listed_ev": 0.514}
{"isomer": "F[C@@]12[C@H](CCn3cncn3)OCO[C@@H]1NC[C@@H]1CCCC[C@H]12", "delta_h_relative_to_the_lowest_isomer_listed_ev": 0.009}
{"isomer": "F[C@@]12[C@@H](CCn3cncn3)OCO[C@@H]1NC[C@H]1CCCC[C@@H]12", "delta_h_relative_to_the_lowest_isomer_listed_ev": 0.000}

## C9H10N4S2 (±0.03 eV)

{"isomer": "CSc1cc(CCc2cnncn2)ns1", "delta_h_relative_to_the_lowest_isomer_listed_ev": 0.013}
{"isomer": "NCc1ncsc1SCc1ccnnc1", "delta_h_relative_to_the_lowest_isomer_listed_ev": 0.000}

## C16H21N5O3 (±0.015 eV)

{"isomer": "O=C(Nc1cc2nonc2cn1)N[C@@]12CCCCC[C@@H]1OCCC2", "delta_h_relative_to_the_lowest_isomer_listed_ev": 0.115}
{"isomer": "O=C(Nc1cc2nonc2cn1)N[C@@]12CCCCC[C@H]1OCCC2", "delta_h_relative_to_the_lowest_isomer_listed_ev": 0.000}

## C6H12FNO (±0.018 eV)

{"isomer": "COCN(C)/C=C/CF", "delta_h_relative_to_the_lowest_isomer_listed_ev": 0.975}
{"isomer": "COC/C=C/N(C)CF", "delta_h_relative_to_the_lowest_isomer_listed_ev": 0.953}
{"isomer": "CN(/C=C/CCO)CF", "delta_h_relative_to_the_lowest_isomer_listed_ev": 0.475}
{"isomer": "N[C@@](O)(CF)CC1CC1", "delta_h_relative_to_the_lowest_isomer_listed_ev": 0.289}
{"isomer": "C=C(C)[C@@](N)(O)CCF", "delta_h_relative_to_the_lowest_isomer_listed_ev": 0.000}

## C4H6BNO5 (±0.02 eV)

{"isomer": "O=CCC(=O)O/N=C/B(O)O", "delta_h_relative_to_the_lowest_isomer_listed_ev": 2.826}
{"isomer": "N#CCOC(=O)OCB(O)O", "delta_h_relative_to_the_lowest_isomer_listed_ev": 1.345}
{"isomer": "CC(=O)NC(=O)C(=O)B(O)O", "delta_h_relative_to_the_lowest_isomer_listed_ev": 0.623}
{"isomer": "O=C1NC(=O)[C@@H](B(O)O)[C@@H]1O", "delta_h_relative_to_the_lowest_isomer_listed_ev": 0.000}

## C11H10ClN (±0.02 eV)

{"isomer": "NCc1ccc(Cl)c2ccccc12", "delta_h_relative_to_the_lowest_isomer_listed_ev": 0.195}
{"isomer": "CCc1ccc2ccc(Cl)cc2n1", "delta_h_relative_to_the_lowest_isomer_listed_ev": 0.013}
{"isomer": "CCc1ccc2ccc(Cl)nc2c1", "delta_h_relative_to_the_lowest_isomer_listed_ev": 0.000}

## C9H12O3 (±0.02 eV)

{"isomer": "COC(=O)CC(=C=O)C1CCC1", "delta_h_relative_to_the_lowest_isomer_listed_ev": 0.492}
{"isomer": "O=C=C(CCC(=O)O)C1CCC1", "delta_h_relative_to_the_lowest_isomer_listed_ev": 0.000}

## C12H21F5N2O2 (±0.013 eV)

{"isomer": "CN[C@@H]1[C@@H](C(F)(F)F)O[C@H](NC)C[C@@]1(C)OCCC(F)F", "delta_h_relative_to_the_lowest_isomer_listed_ev": 0.211}
{"isomer": "CN[C@@H]1C[C@](C)(OCCC(F)F)[C@@H](NC)[C@@H](C(F)(F)F)O1", "delta_h_relative_to_the_lowest_isomer_listed_ev": 0.103}
{"isomer": "CN[C@@H]1C[C@](C)(OCCC(F)F)[C@@H](NC)[C@H](C(F)(F)F)O1", "delta_h_relative_to_the_lowest_isomer_listed_ev": 0.082}
{"isomer": "CN[C@@H]1C[C@@](C)(OCCC(F)F)[C@@H](NC)[C@H](C(F)(F)F)O1", "delta_h_relative_to_the_lowest_isomer_listed_ev": 0.000}